# Enthalpies of homolysis of CC(=O)OCC#CCCO (computed, isolated molecules, 298.15 K, ±2 kJ/mol)

bond	radicals formed	enthalpy of homolysis (kJ/mol)
C-C	methyl radical, [CH3] + O=[C]OCC#CCCO	397.7
C-O	acetyl radical, C[C]=O + [O]CC#CCCO	424.6
C-O	CC([O])=O + [CH2]C#CCCO	318.8
C-C	[CH2]OC(C)=O + [C]#CCCO	512.3
C-C	[C]#CCOC(C)=O + [CH2]CO	537.1
C-C	[CH2]C#CCOC(C)=O + [CH2]O	327.6
C-O	[CH2]CC#CCOC(C)=O + hydroxyl radical, [OH]	408.6
C-H	[CH2]C(=O)OCC#CCCO + hydrogen atom, [H]	413.2
C-H	CC(=O)O[CH]C#CCCO + hydrogen atom, [H]	372.2
C-H	CC(=O)OCC#C[CH]CO + hydrogen atom, [H]	379.0
C-H	CC(=O)OCC#CC[CH]O + hydrogen atom, [H]	400.3
O-H	CC(=O)OCC#CCC[O] + hydrogen atom, [H]	450.3